# Calculated binding of pairs of molecules (gas phase, best geometry found, against the relaxed molecules far apart, machine-learned potential, ±0.004 eV)

| pair | binding energy (eV) | closest contact |
| --- | --- | --- |
| N[C@@H]1CC1=O with hydrogen bromide (Br) | 0.300 | N···H 1.77 Å |